Isomers, computed (isolated molecules, 298.15 K)

C11H22N2O (±3 kJ/mol):

isomer	ΔH relative to the lowest isomer listed (kJ/mol)
CN[C@@]1(OC)CCC[C@@H]2NCCC[C@H]21	53.0
CC(C)(C)[C@@H](N)C(=O)NCC1CCC1	23.4
N[C@@H]1CCC[C@@H]2[C@@H](CCO)CCN[C@H]21	0.0
CC(=O)NN1CCC(C(C)(C)C)CC1	34.0
CC(C)(C)CNC(=O)[C@@H](N)C1CCC1	14.4

C7H10OS (±0.8 kJ/mol):

isomer	ΔH relative to the lowest isomer listed (kJ/mol)
C=CC(C=C)O/C=C/S	5.7
C=CC(C=C)O/C=C\S	0.0